**Computed isomers (gas phase, 298.15 K)**

C7H11NO4 (±0.2 kcal/mol):

isomer                          ΔH relative to the lowest isomer listed (kcal/mol)
COC(=O)[C@@H]1C(=O)OC[C@H]1CN   0.0
COC(=O)[C@@H]1C(=O)OC[C@@H]1CN  1.2

C6H9F2NO2 (±0.2 kcal/mol):

isomer                 ΔH relative to the lowest isomer listed (kcal/mol)
C/N=C(/COC(C)=O)C(F)F  2.9
C/N=C(\COC(C)=O)C(F)F  0.0

C10H9N5O3S (±0.3 kcal/mol):

isomer                                    ΔH relative to the lowest isomer listed (kcal/mol)
N#C[C@@H](CCO)[C@](C=O)(c1csnn1)c1ncon1   1.4
N#C[C@@H](CCO)[C@@](C=O)(c1csnn1)c1ncon1  0.0

C9H15N3O3 (±0.7 kcal/mol):

isomer                                     ΔH relative to the lowest isomer listed (kcal/mol)
Cc1nncnc1OCC[C@@H](O)CCO                   46.6
CCC(CC)[C@@H](CC(=O)O)c1nnno1              45.9
CC(=O)N[C@@H]1CCN(NC(C)=O)C(=O)C1          0.0
ON[C@@H](Oc1cnon1)C1CCCCC1                 106.4
C[C@H](N(C)c1cocc1[C@@H](C)N)[N+](=O)[O-]  100.7

C4H8BNO3 (±0.19 kcal/mol):

isomer            ΔH relative to the lowest isomer listed (kcal/mol)
OC/C=C/C=N/B(O)O  0.0
OC/C=C\C=N\B(O)O  2.5
OC/C=C/C=N\B(O)O  1.0

C7H9NO3 (±0.5 kcal/mol):

isomer                   ΔH relative to the lowest isomer listed (kcal/mol)
C#CCCOC(=O)CC(N)=O       19.9
CC#CCC(=O)NCC(=O)O       11.5
C#CCC(=O)OCNC(C)=O       23.2
CC(=O)COC(=O)CCC#N       0.0
C#CCCC(=O)OC(=O)CN       32.7
C#CCNC(=O)CC(=O)OC       28.4
C#CCC(=O)NCOC(C)=O       20.0
C#CCC(=O)NCC(=O)OC       25.9
C#CCCC(=O)OCC(N)=O       21.1
C#CCC(=O)NCCC(=O)O       13.3
C[C@@H](CC#N)OC(=O)CC=O  4.3
NCC(=O)OCc1ccco1         12.9

C5H7N5O3 (±0.2 kcal/mol):

isomer                    ΔH relative to the lowest isomer listed (kcal/mol)
O=C(CCc1nnn[nH]1)O/C=N/O  2.7
O=C(CCc1nnn[nH]1)O/C=N\O  0.0

C7H16BNO3 (±0.2 kcal/mol):

isomer                        ΔH relative to the lowest isomer listed (kcal/mol)
C[C@@H](O[C@H]1CCCNC1)B(O)O   0.0
C[C@@H](O[C@@H]1CCCNC1)B(O)O  0.9